Computed bond dissociation enthalpy by substituent (isolated molecules, 298.15 K, ±2 kJ/mol)

| substituent | molecule | product | bond dissociation enthalpy (kJ/mol) |
| --- | --- | --- | --- |
| acetoxy | COc1cc(OC(C)=O)ccn1 | COc1cc(OC(C)=O)[c]cn1 + [H] | 482.1 |
| methoxy | COc1ccnc(OC)c1 | COc1[c]cnc(OC)c1 + [H] | 482.2 |
| acetamido | COc1cc(NC(C)=O)ccn1 | COc1cc(NC(C)=O)[c]cn1 + [H] | 480.4 |
| nitro | COc1cc([N+](=O)[O-])ccn1 | COc1cc([N+](=O)[O-])[c]cn1 + [H] | 491.9 |
| H | COc1ccccn1 (2-methoxypyridine) | COc1cc[c]cn1 + [H] | 479.6 |
| tert-butyl | COc1cc(C(C)(C)C)ccn1 | COc1cc(C(C)(C)C)[c]cn1 + [H] | 474.6 |
| methyl | COc1cc(C)ccn1 | COc1cc(C)[c]cn1 + [H] | 479.0 |
| isopropyl | COc1cc(C(C)C)ccn1 | COc1cc(C(C)C)[c]cn1 + [H] | 476.9 |
| fluoro | COc1cc(F)ccn1 | COc1cc(F)[c]cn1 + [H] | 489.7 |
| ethynyl | C#Cc1ccnc(OC)c1 | C#Cc1[c]cnc(OC)c1 + [H] | 484.8 |
| trifluoromethyl | COc1cc(C(F)(F)F)ccn1 | COc1cc(C(F)(F)F)[c]cn1 + [H] | 486.0 |
| vinyl | C=Cc1ccnc(OC)c1 | C=Cc1[c]cnc(OC)c1 + [H] | 477.5 |
| mercapto | COc1cc(S)ccn1 | COc1cc(S)[c]cn1 + [H] | 480.9 |
| cyclopropyl | COc1cc(C2CC2)ccn1 | COc1cc(C2CC2)[c]cn1 + [H] | 477.0 |
| carboxy | COc1cc(C(=O)O)ccn1 | COc1cc(C(=O)O)[c]cn1 + [H] | 485.5 |
| chloro | COc1cc(Cl)ccn1 | COc1cc(Cl)[c]cn1 + [H] | 487.1 |
| aminomethyl | COc1cc(CN)ccn1 | COc1cc(CN)[c]cn1 + [H] | 479.0 |
| bromo | COc1cc(Br)ccn1 | COc1cc(Br)[c]cn1 + [H] | 485.4 |
| formyl | COc1cc(C=O)ccn1 | COc1cc(C=O)[c]cn1 + [H] | 484.4 |
| benzyl | COc1cc(Cc2ccccc2)ccn1 | COc1cc(Cc2ccccc2)[c]cn1 + [H] | 480.8 |

| substituent | molecule | product | bond dissociation enthalpy (kJ/mol) |
| --- | --- | --- | --- |
| methylsulfonyl | CS(=O)(=O)COC(=O)NCS | CS(=O)(=O)COC(=O)[N]CS + [H] | 456.2 |
| cyclopropyl | O=C(NCS)OCC1CC1 | O=C([N]CS)OCC1CC1 + [H] | 453.2 |
| fluoro | O=C(NCS)OCF | O=C([N]CS)OCF + [H] | 456.2 |
| carbamoyl | NC(=O)COC(=O)NCS | NC(=O)COC(=O)[N]CS + [H] | 454.7 |
| amino | NCOC(=O)NCS | NCOC(=O)[N]CS + [H] | 451.3 |
| mercapto | O=C(NCS)OCS | O=C([N]CS)OCS + [H] | 454.3 |
| ethynyl | C#CCOC(=O)NCS | C#CCOC(=O)[N]CS + [H] | 453.8 |
| trifluoromethyl | O=C(NCS)OCC(F)(F)F | O=C([N]CS)OCC(F)(F)F + [H] | 456.8 |
| hydroxy | O=C(NCS)OCO | O=C([N]CS)OCO + [H] | 455.5 |
| methyl | CCOC(=O)NCS | CCOC(=O)[N]CS + [H] | 452.3 |
| bromo | O=C(NCS)OCBr | O=C([N]CS)OCBr + [H] | 455.8 |
| phenyl | O=C(NCS)OCc1ccccc1 | O=C([N]CS)OCc1ccccc1 + [H] | 453.2 |
| acetyl | CC(=O)COC(=O)NCS | CC(=O)COC(=O)[N]CS + [H] | 449.1 |
| hydroxymethyl | O=C(NCS)OCCO | O=C([N]CS)OCCO + [H] | 453.9 |
| carboxy | O=C(O)COC(=O)NCS | O=C(O)COC(=O)[N]CS + [H] | 453.4 |
| H | COC(=O)NCS | COC(=O)[N]CS + [H] | 452.1 |
| chloro | O=C(NCS)OCCl | O=C([N]CS)OCCl + [H] | 455.9 |
| acetoxy | CC(=O)OCOC(=O)NCS | CC(=O)OCOC(=O)[N]CS + [H] | 457.1 |
| acetamido | CC(=O)NCOC(=O)NCS | CC(=O)NCOC(=O)[N]CS + [H] | 457.3 |
| formyl | O=CCOC(=O)NCS | O=CCOC(=O)[N]CS + [H] | 450.3 |

| substituent | molecule | product | bond dissociation enthalpy (kJ/mol) |
| --- | --- | --- | --- |
| bromo | Brc1cc2ccc(Cc3ccccc3)cc2o1 | Brc1cc2c[c]c(Cc3ccccc3)cc2o1 + [H] | 474.5 |
| vinyl | C=Cc1cc2ccc(Cc3ccccc3)cc2o1 | C=Cc1cc2c[c]c(Cc3ccccc3)cc2o1 + [H] | 473.6 |
| methylthio | CSc1cc2ccc(Cc3ccccc3)cc2o1 | CSc1cc2c[c]c(Cc3ccccc3)cc2o1 + [H] | 472.9 |
| hydroxymethyl | OCc1cc2ccc(Cc3ccccc3)cc2o1 | OCc1cc2c[c]c(Cc3ccccc3)cc2o1 + [H] | 473.9 |
| chloro | Clc1cc2ccc(Cc3ccccc3)cc2o1 | Clc1cc2c[c]c(Cc3ccccc3)cc2o1 + [H] | 474.3 |
| amino | Nc1cc2ccc(Cc3ccccc3)cc2o1 | Nc1cc2c[c]c(Cc3ccccc3)cc2o1 + [H] | 472.6 |
| ethynyl | C#Cc1cc2ccc(Cc3ccccc3)cc2o1 | C#Cc1cc2c[c]c(Cc3ccccc3)cc2o1 + [H] | 474.7 |
| aminomethyl | NCc1cc2ccc(Cc3ccccc3)cc2o1 | NCc1cc2c[c]c(Cc3ccccc3)cc2o1 + [H] | 473.9 |
| cyano | N#Cc1cc2ccc(Cc3ccccc3)cc2o1 | N#Cc1cc2c[c]c(Cc3ccccc3)cc2o1 + [H] | 474.0 |
| fluoro | Fc1cc2ccc(Cc3ccccc3)cc2o1 | Fc1cc2c[c]c(Cc3ccccc3)cc2o1 + [H] | 473.4 |
| H | c1ccc(Cc2ccc3ccoc3c2)cc1 | [c]1cc2ccoc2cc1Cc1ccccc1 + [H] | 474.6 |
| hydroxy | Oc1cc2ccc(Cc3ccccc3)cc2o1 | Oc1cc2c[c]c(Cc3ccccc3)cc2o1 + [H] | 472.4 |
| methoxy | COc1cc2ccc(Cc3ccccc3)cc2o1 | COc1cc2c[c]c(Cc3ccccc3)cc2o1 + [H] | 472.9 |
| mercapto | Sc1cc2ccc(Cc3ccccc3)cc2o1 | Sc1cc2c[c]c(Cc3ccccc3)cc2o1 + [H] | 473.6 |
| ethyl | CCc1cc2ccc(Cc3ccccc3)cc2o1 | CCc1cc2c[c]c(Cc3ccccc3)cc2o1 + [H] | 474.1 |
| formyl | O=Cc1cc2ccc(Cc3ccccc3)cc2o1 | O=Cc1cc2c[c]c(Cc3ccccc3)cc2o1 + [H] | 475.5 |
| methyl | Cc1cc2ccc(Cc3ccccc3)cc2o1 | Cc1cc2c[c]c(Cc3ccccc3)cc2o1 + [H] | 474.0 |